Conformers, calculated (gas phase, atoms numbered as in the SMILES, hydrogens last, ±0.4 kJ/mol):

**CO[C@H](N(C)CCl)[P@@](C)c1ccc(N(N)C(C)(C)C)cc1**

conformer,shape,relative energy (kJ/mol)
1,C1-O2-C3-N4 -122°; O2-C3-N4-C5 -177°; C3-N4-C6-Cl7 67°; O2-C3-P8-C9 -39°; C3-P8-C10-C11 130°,0.0
2,C1-O2-C3-N4 -149°; O2-C3-N4-C5 175°; C3-N4-C6-Cl7 63°; O2-C3-P8-C9 86°; C3-P8-C10-C11 -122°,0.4
3,C1-O2-C3-N4 66°; O2-C3-N4-C5 -163°; C3-N4-C6-Cl7 71°; O2-C3-P8-C9 -146°; C3-P8-C10-C11 -50°,3.0
4,C1-O2-C3-N4 96°; O2-C3-N4-C5 -55°; C3-N4-C6-Cl7 -76°; O2-C3-P8-C9 -166°; C3-P8-C10-C11 6°,11.5
5,C1-O2-C3-N4 -149°; O2-C3-N4-C5 175°; C3-N4-C6-Cl7 63°; O2-C3-P8-C9 85°; C3-P8-C10-C11 -122°,12.8

**C#C[C@H]1CC(=O)N(C(N)=O)C1**

conformer,shape,relative energy (kJ/mol)
1,C5-N7-C8-N9 -8°; N7-C8-N9-H16 176°; hydrogen bond N9-H···O6 1.92 Å,0.0
2,C5-N7-C8-N9 7°; N7-C8-N9-H16 -4°; hydrogen bond N9-H···O6 1.92 Å,2.1

**C[C@H](C=O)CN**

conformer,shape,relative energy (kJ/mol)
1,C1-C2-C3-O4 -120°; C1-C2-C5-N6 -173°; C2-C5-N6-H14 168°,0.0
2,C1-C2-C3-O4 -130°; C1-C2-C5-N6 60°; C2-C5-N6-H14 -167°,1.1
3,C1-C2-C3-O4 -120°; C1-C2-C5-N6 -174°; C2-C5-N6-H14 -61°,3.3
4,C1-C2-C3-O4 -9°; C1-C2-C5-N6 58°; C2-C5-N6-H14 -61°,5.4
5,C1-C2-C3-O4 3°; C1-C2-C5-N6 -170°; C2-C5-N6-H14 -171°,6.2

**NC1=C[C@H](CCO)C1**

conformer,shape,relative energy (kJ/mol)
1,H9-N1-C2-C3 21°; C3-C4-C5-C6 68°; C4-C5-C6-O7 65°; C5-C6-O7-H17 -64°,0.0
2,H9-N1-C2-C3 -156°; C3-C4-C5-C6 -28°; C4-C5-C6-O7 -61°; C5-C6-O7-H17 76°,0.6
3,H9-N1-C2-C3 153°; C3-C4-C5-C6 71°; C4-C5-C6-O7 -178°; C5-C6-O7-H17 -58°,0.7
4,H9-N1-C2-C3 21°; C3-C4-C5-C6 71°; C4-C5-C6-O7 180°; C5-C6-O7-H17 180°,0.8
5,H9-N1-C2-C3 149°; C3-C4-C5-C6 78°; C4-C5-C6-O7 -64°; C5-C6-O7-H17 179°,2.8

**OCc1nc(O)c[nH]1**

conformer,shape,relative energy (kJ/mol)
1,H9-O1-C2-C3 -71°; O1-C2-C3-N4 152°; N4-C5-O6-H12 1°,0.0
2,H9-O1-C2-C3 -180°; O1-C2-C3-N4 -180°; N4-C5-O6-H12 -1°,0.6
3,H9-O1-C2-C3 71°; O1-C2-C3-N4 -151°; N4-C5-O6-H12 179°,14.3
4,H9-O1-C2-C3 179°; O1-C2-C3-N4 -180°; N4-C5-O6-H12 -179°,14.7

**C#C/C=C/[C@H](O)S**

conformer,shape,relative energy (kJ/mol)
1,C3-C4-C5-O6 6°; C4-C5-O6-H12 -167°; C4-C5-S7-H13 54°,0.0
2,C3-C4-C5-O6 -1°; C4-C5-O6-H12 -76°; C4-C5-S7-H13 -169°,2.6
3,C3-C4-C5-O6 -121°; C4-C5-O6-H12 -72°; C4-C5-S7-H13 -180°,7.4
4,C3-C4-C5-O6 11°; C4-C5-O6-H12 64°; C4-C5-S7-H13 50°,11.2
5,C3-C4-C5-O6 -120°; C4-C5-O6-H12 50°; C4-C5-S7-H13 57°,13.2